## Tautomeric equilibria, calculated (isolated molecules, 298.15 K, machine-learned potential, ±0.5 kcal/mol)

| tautomer A | tautomer B | ΔH (A to B) (kcal/mol) | ΔG (A to B) (kcal/mol) | B at equilibrium (%) |
| --- | --- | --- | --- | --- |
| C=C(O)c1csc(-c2ccccc2)n1 | CC(=O)c1csc(-c2ccccc2)n1 | -10.7 | -11.4 | >99 |
| OC(O)C(=S)c1ccccc1 | O=C(O)C(S)c1ccccc1 | -20.7 | -21.3 | >99 |
| OC(O)=C(S)c1ccccc1 | O=C(O)C(S)c1ccccc1 | -16.3 | -16.8 | >99 |
| CN(CC(F)(F)F)C(O)=Cc1ccccc1 | CN(CC(F)(F)F)C(=O)Cc1ccccc1 | -19.3 | -19.6 | >99 |
| CC=C1N=CC(C)=CN1 | CCc1ncc(C)cn1 | -24.4 | -24.4 | >99 |
| OCCCC(Cl)C=C(O)O | O=C(O)CC(Cl)CCCO | -25.5 | -24.8 | >99 |
| CSCOC(O)=C(N)O | CSCOC(=O)C(N)O | -25.3 | -25.1 | >99 |
| CSCOC(O)C(N)=O | CSCOC(=O)C(N)O | 3.5 | 3.5 | <1 |
| CSCOC(O)C(=N)O | CSCOC(=O)C(N)O | -9.7 | -10.0 | >99 |